## Computed bond lengths and angles of F[C@@H]1C[C@@H](CCC2CCCC2)C[C@H](Cl)CN1 (gas phase, atoms numbered as in the SMILES, hydrogens last)

bond      length (Å)
F1-C2     1.419
C2-C3     1.513
C3-C4     1.531
C4-C5     1.530
C5-C6     1.528
C6-C7     1.521
C7-C8     1.528
C8-C9     1.528
C9-C10    1.543
C10-C11   1.546
C4-C12    1.534
C12-C13   1.518
C13-Cl14  1.803
C13-C15   1.548
C15-N16   1.455
N16-C2    1.414
C11-C7    1.534
C2-H17    1.089
C3-H18    1.090
C3-H19    1.091
C4-H20    1.093
C5-H21    1.093
C5-H22    1.094
C6-H23    1.094
C6-H24    1.093
C7-H25    1.096
C8-H26    1.090
C8-H27    1.095
C9-H28    1.091
C9-H29    1.089
C10-H30   1.089
C10-H31   1.089
C11-H32   1.090
C11-H33   1.092
C12-H34   1.091
C12-H35   1.091
C13-H36   1.087
C15-H37   1.091
C15-H38   1.088
N16-H39   1.008

angle      value (degrees)
F1-C2-C3   105.9
F1-C2-N16  111.1
C3-C2-N16  112.4
C2-C3-C4   116.4
C3-C4-C5   111.1
C3-C4-C12  114.2
C5-C4-C12  110.5
C4-C5-C6   114.9
C5-C6-C7   114.5
C6-C7-C8   115.3
C6-C7-C11  113.3
C8-C7-C11  102.6
C7-C8-C9   103.0
C8-C9-C10  104.6